Calculated reaction energies (isolated molecules, 298.15 K, ±0.6 kcal/mol)

reaction	reaction enthalpy (kcal/mol)	ΔG (kcal/mol)
FC1CCCCC1F + ClCl -> FC1CCC(Cl)CC1F + Cl	-31.2	-31.1
FC1CCCCC1F + ClCl -> FC1CCCCC1(F)Cl + Cl	-31.9	-31.3
FC1CCCCC1S + ClCl -> FC1CCCCC1(S)Cl + Cl	-28.4	-27.3
FC1CCCCC1S + ClCl -> FC1CCCC(Cl)C1S + Cl	-29.1	-28.5